Computed electron affinities of radicals (isolated molecules, 298.15 K, ±0.5 kcal/mol):

| radical | anion | electron affinity (kcal/mol) |
| --- | --- | --- |
| [CH2]C(=O)NCC#CCF | [CH2-]C(=O)NCC#CCF | 41.7 |
| N#Cc1ccc(C(Cl)C[O])cc1 | N#Cc1ccc(C(Cl)C[O-])cc1 | 66.4 |
| CC(=O)[N]CC#CCF | CC(=O)[N-]CC#CCF | 69.8 |